## Computed bonds broken and formed (isolated molecules, 298.15 K, bond dissociation enthalpies in kJ/mol, ±2 kJ/mol)

C#CCCCCCC(C)(C)C + Cl -> C#CCCCl + CCCC(C)(C)C
Broken: C-C in C#CCCCCCC(C)(C)C 377.1, Cl-H in Cl 431.1
Formed: C-Cl in C#CCCCl 356.3, C-H in CCCC(C)(C)C 424.3
ΔH = 808.2 - 780.6 = 27.6 kJ/mol

C#CCCCCCC=O + ClCl -> O=CCCCl + C#CCCCCl
Broken: C-C in C#CCCCCCC=O 372.9, Cl-Cl in ClCl 242.0
Formed: C-Cl in O=CCCCl 351.0, C-Cl in C#CCCCCl 357.7
ΔH = 614.9 - 708.7 = -93.8 kJ/mol

C#CCCCCCCC + OO -> CCCCCCO + C#CCO
Broken: C-C in C#CCCCCCCC 326.2, O-O in OO 209.5
Formed: C-O in CCCCCCO 393.2, C-O in C#CCO 337.1
ΔH = 535.7 - 730.3 = -194.6 kJ/mol

C#CCCCCCCl + F -> C#CCCCF + CCCl
Broken: C-C in C#CCCCCCCl 373.2, F-H in F 570.3
Formed: C-F in C#CCCCF 474.8, C-H in CCCl 424.7
ΔH = 943.5 - 899.5 = 44.0 kJ/mol